## Bond dissociation enthalpies of COc1cc(C(C)C)ccn1 (computed, isolated molecules, 298.15 K, machine-learned potential, ±0.5 kcal/mol)

bond: radicals formed, bond dissociation enthalpy (kcal/mol)
C-O: methyl radical ([CH3]) + CC(C)c1ccnc([O])c1, 73.4
C-O: methoxy radical (C[O]) + CC(C)c1c[c]ncc1, 104.5
C-C: COc1c[c]ccn1 + isopropyl radical (C[CH]C), 101.3
C-C: C[CH]c1ccnc(OC)c1 + methyl radical ([CH3]), 77.6
C-H: [CH2]Oc1cc(C(C)C)ccn1 + hydrogen atom ([H]), 98.3
C-H: COc1[c]c(C(C)C)ccn1 + hydrogen atom ([H]), 114.3
C-H: COc1cc([C](C)C)ccn1 + hydrogen atom ([H]), 87.4
C-H: [CH2]C(C)c1ccnc(OC)c1 + hydrogen atom ([H]), 101.7
C-H: COc1cc(C(C)C)[c]cn1 + hydrogen atom ([H]), 114.0
C-H: COc1cc(C(C)C)c[c]n1 + hydrogen atom ([H]), 108.0